Calculated positions (Å), relaxed positions (Å), forces (kcal/mol/Å, ±0.2) and work on the way back, half of force times distance (kcal/mol), a distorted molecule. Atoms in the order of the SMILES, hydrogens last

CO/C=C\CS

{"atoms": ["C", "O", "C", "C", "C", "S", "H", "H", "H", "H", "H", "H", "H", "H"],
 "positions": [[-0.127, -0.303, -2.391], [0.351, -0.201, -1.072], [-0.515, -0.665, -0.151], [-0.362, -0.447, 1.181], [0.78, 0.236, 1.737], [0.351, 1.833, 2.556], [0.695, -0.004, -3.058], [-0.324, -1.359, -2.608], [-0.976, 0.317, -2.557], [-1.423, -1.153, -0.506], [-1.086, -0.857, 1.849], [1.277, -0.272, 2.548], [1.546, 0.513, 0.911], [-0.237, 2.358, 1.47]],
 "relaxed_positions": [[-0.113, -0.314, -2.394], [0.351, -0.203, -1.059], [-0.537, -0.644, -0.129], [-0.343, -0.463, 1.178], [0.823, 0.269, 1.744], [0.339, 1.831, 2.553], [0.697, 0.016, -3.035], [-0.367, -1.349, -2.633], [-0.986, 0.32, -2.555], [-1.406, -1.164, -0.514], [-1.094, -0.843, 1.856], [1.298, -0.304, 2.54], [1.567, 0.473, 0.98], [-0.228, 2.374, 1.471]],
 "forces": [[31.1, -21.8, -14.2], [5.4, 4.3, 5.6], [-15.6, 7.4, 35.7], [-8.1, -20.2, -40.6], [51.2, 46.6, -22.8], [-5.0, -1.3, -5.3], [-8.0, 1.7, 7.5], [-7.5, 5.2, -2.3], [-17.4, 9.3, -2.7], [6.7, -0.6, -3.5], [-10.8, -3.9, 4.5], [4.7, -10.6, 0.9], [-27.4, -17.1, 34.0], [0.7, 0.9, 3.2]],
 "work": [[0.4], [0.0], [0.6], [0.1], [1.8], [0.0], [0.1], [0.2], [0.1], [0.1], [0.0], [0.2], [1.2], [0.0]]}

Sum of the work: 5.0 kcal/mol. Energy above the relaxed shape: 5.0 kcal/mol